## Acidities (calculated, gas phase, 298.15 K, from a machine-learned potential, ±1.9 kJ/mol)

### CC(C)N[N+](=O)[O-]

{"ion_formed": "CC(C)[N-][N+](=O)[O-]", "atom": "N", "deprotonation_enthalpy_kj_per_mol": 1429.5}

### CC(C)OP(=O)(O)O

{"ion_formed": "CC(C)OP(=O)([O-])O", "atom": "O", "deprotonation_enthalpy_kj_per_mol": 1378.2}

### CC(C)OS(=O)(=O)O

{"ion_formed": "CC(C)OS(=O)(=O)[O-]", "atom": "O", "deprotonation_enthalpy_kj_per_mol": 1312.6}

### CC(C)P(=O)(O)O

{"ion_formed": "CC(C)P(=O)([O-])O", "atom": "O", "deprotonation_enthalpy_kj_per_mol": 1390.0}

### CC(C)S

{"ion_formed": "CC(C)[S-]", "atom": "S", "deprotonation_enthalpy_kj_per_mol": 1481.4}

### CC(C)[N+](=O)[O-]

{"ion_formed": "C[C-](C)[N+](=O)[O-]", "atom": "C", "deprotonation_enthalpy_kj_per_mol": 1497.4}

### CC(C=O)CC(C)(C)C

{"ion_formed": "C[C-](C=O)CC(C)(C)C", "atom": "C", "deprotonation_enthalpy_kj_per_mol": 1507.2}

### CC(C=O)CC(F)(F)F

{"ion_formed": "C[C-](C=O)CC(F)(F)F", "atom": "C", "deprotonation_enthalpy_kj_per_mol": 1479.0}